**Computed tautomeric equilibria (isolated molecules, 298.15 K, from a machine-learned potential, ±0.4 kcal/mol)**

| tautomer A | tautomer B | ΔH (A to B) (kcal/mol) | ΔG (A to B) (kcal/mol) |
| --- | --- | --- | --- |
| C=C(O)COC(F)(F)F | CC(O)=COC(F)(F)F | -3.3 | -3.4 |
| C=C(O)COC(F)(F)F | CC(=O)COC(F)(F)F | -10.9 | -11.5 |